Calculated isomers (gas phase, 298.15 K)

C6H8N4O2 (±0.5 kcal/mol):

| isomer | relative enthalpy (kcal/mol) |
| --- | --- |
| CCOc1ncnnc1C(N)=O | 0.0 |
| COC(=O)NCc1cnncn1 | 4.0 |
| COC(=O)c1cnc(NN)cn1 | 6.2 |
| Cc1nnncc1OCC(N)=O | 22.7 |
| O/N=C/c1cnc(CNO)nc1 | 60.8 |

C14H20F3N5O2 (±0.3 kcal/mol):

| isomer | relative enthalpy (kcal/mol) |
| --- | --- |
| C[C@@]1(OC(F)(F)F)CCC[C@@H]2[C@@H](C(=O)Nc3cnn[nH]3)C[C@H]2NC1 | 0.0 |
| C[C@@]1(OC(F)(F)F)CCC[C@H]2[C@@H](C[C@H]2C(=O)Nc2cnn[nH]2)NC1 | 0.4 |
| C[C@@]1(OC(F)(F)F)CCC[C@@H]2[C@H](C[C@@H]2C(=O)Nc2cnn[nH]2)NC1 | 1.1 |
| C[C@@]1(OC(F)(F)F)CCC[C@H]2[C@H](C[C@@H]2C(=O)Nc2cnn[nH]2)NC1 | 2.0 |

C5H6O4 (±0.19 kcal/mol):

| isomer | relative enthalpy (kcal/mol) |
| --- | --- |
| C/C(=C\C(=O)O)C(=O)O | 0.0 |
| C/C(=C/C(=O)O)C(=O)O | 1.6 |

C14H20BrFN2OS (±0.3 kcal/mol):

| isomer | relative enthalpy (kcal/mol) |
| --- | --- |
| CN(C)[C@@]1(COc2ccccc2)CN[C@](F)(S)C[C@H]1Br | 0.0 |
| CN(C)[C@@]1(COc2ccccc2)CN[C@](F)(S)C[C@@H]1Br | 1.0 |
| CN(C)[C@@]1(COc2ccccc2)CN[C@@](F)(S)C[C@@H]1Br | 2.1 |
| CN(C)[C@@]1(COc2ccccc2)CN[C@@](F)(S)C[C@H]1Br | 4.1 |

C10H19N (±0.5 kcal/mol):

| isomer | relative enthalpy (kcal/mol) |
| --- | --- |
| N[C@H]1CC[C@H](C2CCC2)CC1 | 0.0 |
| NC[C@@H]1CCC[C@H](C2CC2)C1 | 4.1 |
| NC[C@@H]1CCCC[C@H]1C1CC1 | 5.2 |
| C=C[C@@H]1CCC[C@H](N(C)C)C1 | 10.1 |
| C=C[C@@H]1CCCC[C@H]1N(C)C | 10.4 |
| CN(C)[C@@H]1CC[C@H](C2CC2)C1 | 19.9 |
| CN(C)[C@@H]1CCC[C@H]1C1CC1 | 21.6 |
| CC(C)/C=C/[C@@H]1C[C@@H]1N(C)C | 29.5 |

C10H17NO2S (±0.2 kcal/mol):

| isomer | relative enthalpy (kcal/mol) |
| --- | --- |
| OC[C@@H]1CS[C@H]2CCC[C@@H]2[C@@H]1/C=N\O | 0.0 |
| OC[C@@H]1CS[C@H]2CCC[C@@H]2[C@@H]1/C=N/O | 0.4 |
| OC[C@@H]1CS[C@@H]2CCC[C@@H]2[C@@H]1/C=N/O | 2.7 |
| OC[C@@H]1CS[C@@H]2CCC[C@@H]2[C@@H]1/C=N\O | 2.8 |

C11H16 (±0.2 kcal/mol):

| isomer | relative enthalpy (kcal/mol) |
| --- | --- |
| C=C(C)C(=C)/C=C/C1CCC1 | 0.0 |
| C=C(C)C(=C)/C=C\C1CCC1 | 0.6 |

C9H16S (±0.5 kcal/mol):

| isomer | relative enthalpy (kcal/mol) |
| --- | --- |
| C[C@@H]1CC[C@@H]2CCCS[C@H]21 | 0.0 |
| CS[C@@H]1CCC=C1C(C)C | 14.8 |
| CS[C@@H]1CC[C@H]2CC[C@H]2C1 | 22.3 |
| CC(C)[C@@H]1[C@H]2CCCS[C@H]21 | 22.9 |
| CS[C@@H]1CC[C@H](C2CC2)C1 | 28.5 |
| C=C([C@@H]1CCS1)C(C)(C)C | 31.5 |
| C=CS[C@@H](C=C)C(C)(C)C | 33.7 |
| C=C[C@@H](CC)S/C=C/CC | 34.0 |